## Calculated enthalpies of isomers of C6H8O4 (gas phase, 298.15 K, machine-learned potential, ±0.009 eV)

isomer	relative enthalpy (eV)
COC(=O)CC(=O)/C=C/O	0.330
COC(=O)CC(=O)/C=C\O	0.000